Conformers, calculated (gas phase, atoms numbered as in the SMILES, hydrogens last, machine-learned potential, ±0.1 kcal/mol)

C=C[C@H](CCn1ncc(OC(F)(F)F)n1)n1ncnn1:

conformer: shape | ΔE (kcal/mol)
1: C1-C2-C3-C4 -108°; C2-C3-C4-C5 69°; C3-C4-C5-N6 65°; C4-C5-N6-N7 -100°; C8-C9-O10-C11 -3° | 0.00
2: C1-C2-C3-C4 -110°; C2-C3-C4-C5 69°; C3-C4-C5-N6 65°; C4-C5-N6-N7 -105°; C8-C9-O10-C11 -12° | 0.04
3: C1-C2-C3-C4 -113°; C2-C3-C4-C5 68°; C3-C4-C5-N6 66°; C4-C5-N6-N7 82°; C8-C9-O10-C11 -170° | 0.15
4: C1-C2-C3-C4 -109°; C2-C3-C4-C5 70°; C3-C4-C5-N6 64°; C4-C5-N6-N7 -111°; C8-C9-O10-C11 156° | 0.18
5: C1-C2-C3-C4 -107°; C2-C3-C4-C5 70°; C3-C4-C5-N6 64°; C4-C5-N6-N7 -105°; C8-C9-O10-C11 -5° | 0.42

C=CC[C@H]1CCC=C[C@H]1[N+](=O)[O-]:

1: C1-C2-C3-C4 113°; C2-C3-C4-C5 177°; C8-C9-N10-O11 88° | 0.00
2: C1-C2-C3-C4 -122°; C2-C3-C4-C5 58°; C8-C9-N10-O11 -166° | 0.17
3: C1-C2-C3-C4 8°; C2-C3-C4-C5 73°; C8-C9-N10-O11 -129° | 1.17
4: C1-C2-C3-C4 125°; C2-C3-C4-C5 155°; C8-C9-N10-O11 -163° | 1.70
5: C1-C2-C3-C4 -123°; C2-C3-C4-C5 -51°; C8-C9-N10-O11 -124° | 2.07